Computed geometry and vibrations of ON[C@H]1N[C@H](Oc2cscn2)CC[C@@H]1/N=C\n1cncn1, C11H15N7O2S (isolated molecules, Å, at the energy minimum)

Harmonic vibrations (cm^-1): 16, 18, 38, 58, 63, 81, 103, 120, 152, 173, 208, 225, 247, 264, 274, 294, 329, 371, 393, 425, 464, 483, 503, 546, 564, 609, 632, 649, 657, 672, 684, 714, 722, 762, 808, 815, 835, 854, 864, 866, 890, 893, 902, 909, 914, 942, 948, 964, 990, 994, 1022, 1042, 1071, 1110, 1122, 1123, 1149, 1163, 1179, 1210, 1214, 1216, 1241, 1272, 1277, 1303, 1318, 1328, 1350, 1354, 1362, 1374, 1383, 1388, 1404, 1405, 1417, 1432, 1446, 1456, 1481, 1500, 1508, 1519, 1552, 1575, 1734, 2982, 3046, 3056, 3061, 3093, 3108, 3115, 3187, 3239, 3275, 3276, 3303, 3505, 3544, 3846
Zero-point energy: 178.0 kcal/mol
Entropy at 298.15 K (vibrations below 60 cm^-1 counted as 60): 583.8 J/(mol K)
Rotational constants (GHz): 0.835, 0.120, 0.116

36
ON[C@H]1N[C@H](Oc2cscn2)CC[C@@H]1/N=C\n1cncn1
H 1.915 -2.856 0.412
H 2.064 0.940 -3.529
N 4.426 2.537 -0.464
C -4.653 -0.884 0.544
H -1.045 -0.985 -0.952
C 3.237 1.992 -0.547
O 1.902 -2.187 -0.274
H 0.382 2.385 -0.180
H -0.905 -2.027 1.283
N -0.460 -1.139 1.095
O -2.532 0.100 0.981
H -4.190 -3.713 2.493
N 0.540 -2.230 -0.729
H -1.424 -0.275 2.683
H -1.078 1.532 -0.645
H 1.569 0.163 0.024
N -3.149 -1.974 1.935
H 0.364 1.256 2.044
C -1.235 -0.070 1.631
C -4.172 -2.787 1.941
C 1.909 0.915 -2.458
H -1.183 2.062 1.771
C -0.149 -1.020 -0.315
N 0.882 0.371 -1.971
N 4.092 1.818 -2.582
C -0.172 1.455 -0.043
C 4.908 2.399 -1.734
S -5.506 -2.291 0.999
H -5.067 -0.135 -0.107
C -3.422 -0.893 1.144
H 2.524 1.920 0.252
H 0.636 -2.185 -1.738
N 3.002 1.541 -1.809
C -0.535 1.258 1.425
C 0.643 0.266 -0.545
H 5.882 2.741 -2.033